A distorted molecule: calculated positions (Å) and forces (meV/Å, ±9); atoms in the order of the SMILES, hydrogens last

COCC[C@H](C=O)C1CC1:

Energy above the relaxed shape: 8304 meV

atom x y z Fx Fy Fz
C1 0.194 -2.293 2.889 8172 10424 -109
O2 -0.085 -1.242 1.668 -191 -2259 3930
C3 0.815 -0.157 1.850 -3828 2761 1109
C4 0.343 0.807 0.763 -3767 1548 -1525
C5 0.190 0.259 -0.697 1154 351 773
C6 1.644 0.070 -1.179 -2694 1366 2601
O7 2.613 0.480 -0.621 1205 319 799
C8 -0.530 1.207 -1.703 -1203 -2579 -548
C9 -1.229 0.362 -3.008 -1268 13178 2275
C10 -2.013 1.071 -1.910 13001 -20999 3974
H11 1.388 -2.351 2.696 -2924 -1160 581
H12 0.210 -1.700 3.967 -577 -1164 -2806
H13 -0.395 -3.027 2.932 -4360 -5838 -494
H14 1.767 -0.532 1.746 2471 -312 -272
H15 0.723 0.518 2.894 112 -2202 -2215
H16 0.737 1.803 0.767 1656 203 -102
H17 -0.750 1.268 0.830 1367 -1758 1248
H18 -0.396 -0.698 -0.679 757 694 -28
H19 1.659 -0.331 -2.083 748 -2195 -4526
H20 -0.100 2.169 -1.838 321 594 -428
H21 -1.086 -0.513 -2.831 1399 -10241 662
H22 -1.372 1.026 -3.800 705 -406 -2177
H23 -2.543 1.689 -1.884 -13770 16405 -480
H24 -2.543 0.059 -1.069 1511 3271 -2244